## Isomers of C8H8FNSi (calculated, gas phase, 298.15 K, from a machine-learned potential, ±0.02 eV)

isomer: relative enthalpy (eV)
- N#Cc1ccc(C[SiH2]F)cc1: 0.000
- N#CC[SiH2]c1ccc(F)cc1: 1.886
- N#Cc1ccc([SiH2]CF)cc1: 2.323